Conformers, computed (isolated molecules, atoms numbered as in the SMILES, hydrogens last, ±0.4 kJ/mol)

**COC(=O)Cc1cccc(-c2ccco2)c1**

| conformer | shape | relative energy (kJ/mol) |
| --- | --- | --- |
| 1 | C1-O2-C3-O4 -2°; O2-C3-C5-C6 -85°; C3-C5-C6-C7 105°; C9-C10-C11-C12 -176° | 0.00 |
| 2 | C1-O2-C3-O4 -2°; O2-C3-C5-C6 -85°; C3-C5-C6-C7 -79°; C9-C10-C11-C12 1° | 0.44 |
| 3 | C1-O2-C3-O4 -2°; O2-C3-C5-C6 -89°; C3-C5-C6-C7 -68°; C9-C10-C11-C12 -177° | 0.55 |
| 4 | C1-O2-C3-O4 -2°; O2-C3-C5-C6 -84°; C3-C5-C6-C7 101°; C9-C10-C11-C12 -2° | 1.07 |
| 5 | C1-O2-C3-O4 0°; O2-C3-C5-C6 170°; C3-C5-C6-C7 82°; C9-C10-C11-C12 -3° | 3.11 |

**COC(=O)Cc1cccc(B(O)O)c1**

| conformer | shape | relative energy (kJ/mol) |
| --- | --- | --- |
| 1 | C1-O2-C3-O4 2°; O2-C3-C5-C6 91°; C3-C5-C6-C7 -117°; C9-C10-B11-O12 172°; C10-B11-O12-H23 -2° | 0.00 |
| 2 | C1-O2-C3-O4 -2°; O2-C3-C5-C6 -89°; C3-C5-C6-C7 -80°; C9-C10-B11-O12 1°; C10-B11-O12-H23 0° | 1.48 |
| 3 | C1-O2-C3-O4 -2°; O2-C3-C5-C6 -85°; C3-C5-C6-C7 -83°; C9-C10-B11-O12 -7°; C10-B11-O12-H23 179° | 1.61 |
| 4 | C1-O2-C3-O4 2°; O2-C3-C5-C6 85°; C3-C5-C6-C7 86°; C9-C10-B11-O12 -28°; C10-B11-O12-H23 -5° | 12.31 |

**COC(=O)Cc1cccc(C(=O)O)c1**

| conformer | shape | relative energy (kJ/mol) |
| --- | --- | --- |
| 1 | C1-O2-C3-O4 1°; O2-C3-C5-C6 94°; C3-C5-C6-C7 67°; C9-C10-C11-O12 178°; C10-C11-O13-H23 180° | 0.00 |
| 2 | C1-O2-C3-O4 -2°; O2-C3-C5-C6 -87°; C3-C5-C6-C7 -77°; C9-C10-C11-O12 179°; C10-C11-O13-H23 -180° | 0.13 |
| 3 | C1-O2-C3-O4 -2°; O2-C3-C5-C6 -85°; C3-C5-C6-C7 -79°; C9-C10-C11-O12 -1°; C10-C11-O13-H23 180° | 0.40 |
| 4 | C1-O2-C3-O4 -2°; O2-C3-C5-C6 -83°; C3-C5-C6-C7 95°; C9-C10-C11-O12 1°; C10-C11-O13-H23 -180° | 1.06 |

**COC(=O)Cc1cccc(OO)c1**

| conformer | shape | relative energy (kJ/mol) |
| --- | --- | --- |
| 1 | C1-O2-C3-O4 2°; O2-C3-C5-C6 90°; C3-C5-C6-C7 -104°; C9-C10-O11-O12 -178°; C10-O11-O12-H22 -103° | 0.00 |
| 2 | C1-O2-C3-O4 -2°; O2-C3-C5-C6 -88°; C3-C5-C6-C7 95°; C9-C10-O11-O12 178°; C10-O11-O12-H22 108° | 0.16 |
| 3 | C1-O2-C3-O4 -2°; O2-C3-C5-C6 -80°; C3-C5-C6-C7 -75°; C9-C10-O11-O12 1°; C10-O11-O12-H22 -113° | 1.12 |
| 4 | C1-O2-C3-O4 -2°; O2-C3-C5-C6 -86°; C3-C5-C6-C7 104°; C9-C10-O11-O12 1°; C10-O11-O12-H22 113° | 1.26 |
| 5 | C1-O2-C3-O4 -1°; O2-C3-C5-C6 165°; C3-C5-C6-C7 -117°; C9-C10-O11-O12 -179°; C10-O11-O12-H22 -102° | 1.56 |

**COC(=O)Cc1cccc(SC)c1**

| conformer | shape | relative energy (kJ/mol) |
| --- | --- | --- |
| 1 | C1-O2-C3-O4 2°; O2-C3-C5-C6 92°; C3-C5-C6-C7 -116°; C9-C10-S11-C12 179° | 0.00 |
| 2 | C1-O2-C3-O4 -2°; O2-C3-C5-C6 -82°; C3-C5-C6-C7 -83°; C9-C10-S11-C12 123° | 5.77 |
| 3 | C1-O2-C3-O4 -2°; O2-C3-C5-C6 -86°; C3-C5-C6-C7 -80°; C9-C10-S11-C12 54° | 6.04 |
| 4 | C1-O2-C3-O4 -2°; O2-C3-C5-C6 -87°; C3-C5-C6-C7 -78°; C9-C10-S11-C12 -58° | 6.15 |

**COC(=O)c1cccc(CC(C)(C)C)c1**

| conformer | shape | relative energy (kJ/mol) |
| --- | --- | --- |
| 1 | C1-O2-C3-O4 0°; O2-C3-C5-C6 1°; C8-C9-C10-C11 -90°; C9-C10-C11-C12 60° | 0.00 |
| 2 | C1-O2-C3-O4 0°; O2-C3-C5-C6 179°; C8-C9-C10-C11 -90°; C9-C10-C11-C12 -61° | 0.23 |